Bonds broken and formed, calculated (isolated molecules, 298.15 K, bond dissociation enthalpies in kJ/mol, ±2 kJ/mol)

NC(N)C(=O)OCCl + OO → O=C(O)OCCl + NC(N)O: ΔH -312 kJ/mol
  broken: C-C in NC(N)C(=O)OCCl 359, O-O in OO 210
  formed: C-O in O=C(O)OCCl 470, C-O in NC(N)O 411